Bond lengths and angles, calculated (isolated molecules, atoms numbered as in the SMILES, hydrogens last):

Nc1ccc(C=O)nn1

bond: length (Å)
- N1-C2: 1.366
- C2:C3: 1.409
- C3:C4: 1.366
- C4:C5: 1.402
- C5-C6: 1.479
- C6=O7: 1.210
- C5:N8: 1.327
- N8:N9: 1.326
- N9:C2: 1.337

angle: value (degrees)
- N1-C2-C3: 121.4
- N1-C2-N9: 115.5
- C3-C2-N9: 123.1
- C2-C3-C4: 117.0
- C3-C4-C5: 117.3
- C4-C5-C6: 121.7
- C4-C5-N8: 123.2
- C6-C5-N8: 115.1
- C5-C6-O7: 123.1
- C5-N8-N9: 120.1
- N8-N9-C2: 119.4

Nc1ccc(CO)nn1

bond: length (Å)
- N1-C2: 1.378
- C2:C3: 1.411
- C3:C4: 1.365
- C4:C5: 1.405
- C5-C6: 1.508
- C6-O7: 1.401
- C5:N8: 1.317
- N8:N9: 1.338
- N9:C2: 1.325

angle: value (degrees)
- N1-C2-C3: 120.9
- N1-C2-N9: 116.3
- C3-C2-N9: 122.7
- C2-C3-C4: 117.2
- C3-C4-C5: 117.7
- C4-C5-C6: 122.1
- C4-C5-N8: 122.0
- C6-C5-N8: 115.9
- C5-C6-O7: 112.2
- C5-N8-N9: 121.2
- N8-N9-C2: 119.1

Nc1ccc(Cc2ccccc2)nn1

bond: length (Å)
- N1-C2: 1.381
- C2:C3: 1.408
- C3:C4: 1.366
- C4:C5: 1.406
- C5-C6: 1.504
- C6-C7: 1.509
- C7:C8: 1.392
- C8:C9: 1.393
- C9:C10: 1.389
- C10:C11: 1.393
- C11:C12: 1.388
- C5:N13: 1.324
- N13:N14: 1.339
- N14:C2: 1.326
- C12:C7: 1.397

angle: value (degrees)
- N1-C2-C3: 121.1
- N1-C2-N14: 116.2
- C3-C2-N14: 122.7
- C2-C3-C4: 116.9
- C3-C4-C5: 118.2
- C4-C5-C6: 121.3
- C4-C5-N13: 121.9
- C6-C5-N13: 116.8
- C5-C6-C7: 112.0
- C6-C7-C8: 121.3
- C6-C7-C12: 119.8
- C8-C7-C12: 118.8
- C7-C8-C9: 120.7
- C8-C9-C10: 120.0

Nc1ccc(S)nn1

bond: length (Å)
- N1-C2: 1.381
- C2:C3: 1.408
- C3:C4: 1.365
- C4:C5: 1.407
- C5-S6: 1.760
- C5:N7: 1.321
- N7:N8: 1.339
- N8:C2: 1.326

angle: value (degrees)
- N1-C2-C3: 121.1
- N1-C2-N8: 116.3
- C3-C2-N8: 122.6
- C2-C3-C4: 117.3
- C3-C4-C5: 117.3
- C4-C5-S6: 119.1
- C4-C5-N7: 122.9
- S6-C5-N7: 117.9
- C5-N7-N8: 119.8
- N7-N8-C2: 120.0